## Calculated isomers (gas phase, 298.15 K)

### C12H12O2 (±3 kJ/mol)

isomer: relative enthalpy (kJ/mol)
COC(=O)C1=C[C@H](c2ccccc2)C1: 52.0
O=C(O)C[C@H]1C=C1Cc1ccccc1: 100.9
COC(=O)[C@H]1C=C(c2ccccc2)C1: 38.2
CC(=O)CC1=C[C@H]1Oc1ccccc1: 189.1
Cc1ccc([C@H]2C=C(C(=O)O)C2)cc1: 0.0
O=C(O)C1=C[C@H](Cc2ccccc2)C1: 7.3

### C6H9ClN2 (±1.7 kJ/mol)

CN(/C=C/C#N)CCCl: 0.0
N#CC1CCN(Cl)CC1: 20.5

### C11H14BF2NO3 (±1.2 kJ/mol)

C#C[C@]12C[C@@H](B(O)O)[C@H](C(F)F)[C@@H]1NC[C@H]2C=O: 48.3
C#C[C@]12C[C@H](B(O)O)[C@H](C(F)F)[C@@H]1NC[C@H]2C=O: 68.2
C#C[C@]12C[C@H](B(O)O)[C@@H](C(F)F)[C@H]1NC[C@H]2C=O: 8.5
C#C[C@]12C[C@H](B(O)O)[C@@H](C(F)F)[C@H]1NC[C@@H]2C=O: 0.0

### C16H31N3O2S (±4 kJ/mol)

CSCC[C@]12NCCC[C@@]1(OCC1CCCC1)NCN2CO: 81.2
COC(=O)[C@H]1SCN[C@H](C(C)(C)C)[C@@H]1NCNC1CCCC1: 23.8
NS(=O)(=O)[C@H]1CCC[C@H]2NCC[C@@H](NCC3CCCC3)[C@@H]2C1: 0.0

### C9H8N2O3 (±1 kJ/mol)

O=C1NC(=O)[C@H](c2ccncc2)[C@@H]1O: 8.1
O=C1NC(=O)[C@H](c2ccncc2)[C@H]1O: 0.0

### C8H13NO3 (±0.9 kJ/mol)

CO[C@H]1C[C@@H](C(N)=O)CCC1=O: 5.6
CO[C@H]1C[C@H](C(N)=O)CCC1=O: 0.0